# Conformers (computed, isolated molecules, atoms numbered as in the SMILES, hydrogens last, ±0.4 kJ/mol)

## Cc1cccc(OC(=O)c2cccc(CCc3ccccc3)c2)c1

conformer,shape,ΔE (kJ/mol)
1,C5-C6-O7-C8 91°; C6-O7-C8-O9 -4°; O7-C8-C10-C11 179°; C13-C14-C15-C16 91°; C14-C15-C16-C17 60°,0.00
2,C5-C6-O7-C8 -42°; C6-O7-C8-O9 -4°; O7-C8-C10-C11 -170°; C13-C14-C15-C16 99°; C14-C15-C16-C17 62°,1.59
3,C5-C6-O7-C8 127°; C6-O7-C8-O9 0°; O7-C8-C10-C11 0°; C13-C14-C15-C16 96°; C14-C15-C16-C17 -60°,2.11
4,C5-C6-O7-C8 95°; C6-O7-C8-O9 -1°; O7-C8-C10-C11 -2°; C13-C14-C15-C16 84°; C14-C15-C16-C17 62°,3.29
5,C5-C6-O7-C8 -96°; C6-O7-C8-O9 0°; O7-C8-C10-C11 1°; C13-C14-C15-C16 -90°; C14-C15-C16-C17 -180°,5.71

## COC(=O)[C@@H]1CCC[C@@H](NO)C1

conformer,shape,ΔE (kJ/mol)
1,C1-O2-C3-O4 2°; O2-C3-C5-C6 -159°; C8-C9-N10-O11 -166°; C9-N10-O11-H25 -125°; C3 on C5 equatorial; N10 on C9 axial,0.00
2,C1-O2-C3-O4 -1°; O2-C3-C5-C6 -69°; C8-C9-N10-O11 -73°; C9-N10-O11-H25 126°; C3 on C5 equatorial; N10 on C9 axial,0.47
3,C1-O2-C3-O4 0°; O2-C3-C5-C6 -47°; C8-C9-N10-O11 -72°; C9-N10-O11-H25 125°; C3 on C5 axial; N10 on C9 equatorial,0.78
4,C1-O2-C3-O4 0°; O2-C3-C5-C6 169°; C8-C9-N10-O11 -73°; C9-N10-O11-H25 124°; C3 on C5 axial; N10 on C9 equatorial,0.91
5,C1-O2-C3-O4 0°; O2-C3-C5-C6 58°; C8-C9-N10-O11 -166°; C9-N10-O11-H25 -126°; C3 on C5 equatorial; N10 on C9 axial,3.16

## COC(=O)[C@@H]1CCC[C@H](NO)C1

conformer,shape,ΔE (kJ/mol)
1,C1-O2-C3-O4 1°; O2-C3-C5-C6 -163°; C8-C9-N10-O11 165°; C9-N10-O11-H25 125°; C3 on C5 equatorial; N10 on C9 equatorial,0.00
2,C1-O2-C3-O4 -1°; O2-C3-C5-C6 -72°; C8-C9-N10-O11 74°; C9-N10-O11-H25 -125°; C3 on C5 equatorial; N10 on C9 equatorial,0.24
3,C1-O2-C3-O4 1°; O2-C3-C5-C6 -164°; C8-C9-N10-O11 73°; C9-N10-O11-H25 -124°; C3 on C5 equatorial; N10 on C9 equatorial,0.79
4,C1-O2-C3-O4 -1°; O2-C3-C5-C6 -83°; C8-C9-N10-O11 -179°; C9-N10-O11-H25 -126°; C3 on C5 equatorial; N10 on C9 equatorial,2.19
5,C1-O2-C3-O4 1°; O2-C3-C5-C6 -165°; C8-C9-N10-O11 -71°; C9-N10-O11-H25 124°; C3 on C5 equatorial; N10 on C9 equatorial,3.56